Bond strengths of CCC(C)(C)C(F)(F)F, calculated (gas phase, 298.15 K, ±2 kJ/mol):

bond: radicals formed; bond dissociation enthalpy (kJ/mol)
- C-F: CCC(C)(C)[C](F)F + [F] (fluorine atom); 532.1
- C-H: [CH2]C(C)(CC)C(F)(F)F + [H] (hydrogen atom); 429.2
- C-H: [CH2]CC(C)(C)C(F)(F)F + [H] (hydrogen atom); 423.0
- C-H: C[CH]C(C)(C)C(F)(F)F + [H] (hydrogen atom); 414.4
- C-C: CC[C](C)C + F[C](F)F; 411.6
- C-C: [CH3] (methyl radical) + [CH2]C(C)(C)C(F)(F)F; 374.7
- C-C: CC[C](C)C(F)(F)F + [CH3] (methyl radical); 370.0
- C-C: [CH2]C (ethyl radical) + C[C](C)C(F)(F)F; 363.6